Bond strengths, calculated (isolated molecules, 298.15 K, some bonds left out, from a machine-learned potential, ±1.9 kJ/mol)

CC(=O)c1cc2cccc(C(F)(F)F)c2[nH]1

| bond | radicals formed | bond dissociation enthalpy (kJ/mol) |
| --- | --- | --- |
| C-C | methyl radical, [CH3] + O=[C]c1cc2cccc(C(F)(F)F)c2[nH]1 | 366 |
| C-H | [CH2]C(=O)c1cc2cccc(C(F)(F)F)c2[nH]1 + hydrogen atom, [H] | 402 |
| N-H | CC(=O)C1=Cc2cccc(C(F)(F)F)c2[N]1 + hydrogen atom, [H] | 412 |
| C-C | acetyl radical, C[C]=O + FC(F)(F)c1cccc2c[c][nH]c12 | 450 |
| C-C | CC(=O)c1cc2ccc[c]c2[nH]1 + F[C](F)F | 466 |
| C-H | CC(=O)c1cc2[c]ccc(C(F)(F)F)c2[nH]1 + hydrogen atom, [H] | 475 |
| C-H | CC(=O)c1cc2c[c]cc(C(F)(F)F)c2[nH]1 + hydrogen atom, [H] | 476 |
| C-H | CC(=O)c1cc2cc[c]c(C(F)(F)F)c2[nH]1 + hydrogen atom, [H] | 478 |
| C-F | CC(=O)c1cc2cccc([C](F)F)c2[nH]1 + fluorine atom, [F] | 492 |
| C-H | CC(=O)c1[c]c2cccc(C(F)(F)F)c2[nH]1 + hydrogen atom, [H] | 503 |

CS(=O)(=O)C=[N+]=[N-]

| bond | radicals formed | bond dissociation enthalpy (kJ/mol) |
| --- | --- | --- |
| C-S | C[S](=O)=O + [CH]=[N+]=[N-] | 282 |
| C-S | methyl radical, [CH3] + [N-]=[N+]=C[S](=O)=O | 301 |
| C-H | CS(=O)(=O)[C]=[N+]=[N-] + hydrogen atom, [H] | 417 |
| C-H | [CH2]S(=O)(=O)C=[N+]=[N-] + hydrogen atom, [H] | 431 |

CC(N)O

| bond | radicals formed | bond dissociation enthalpy (kJ/mol) |
| --- | --- | --- |
| C-C | methyl radical, [CH3] + N[CH]O | 365 |
| C-N | C[CH]O + amino radical, [NH2] | 370 |
| C-H | C[C](N)O + hydrogen atom, [H] | 392 |
| C-O | C[CH]N + hydroxyl radical, [OH] | 394 |
| N-H | CC([NH])O + hydrogen atom, [H] | 425 |
| C-H | [CH2]C(N)O + hydrogen atom, [H] | 429 |
| O-H | CC(N)[O] + hydrogen atom, [H] | 442 |

C=CC(=O)OCCOC

| bond | radicals formed | bond dissociation enthalpy (kJ/mol) |
| --- | --- | --- |
| C-O | C=CC(=O)OCC[O] + methyl radical, [CH3] | 351 |
| C-C | [CH2]OC(=O)C=C + [CH2]OC | 357 |
| C-O | [CH2]COC(=O)C=C + methoxy radical, C[O] | 359 |
| C-O | C=CC([O])=O + [CH2]COC | 375 |
| C-H | C=CC(=O)OC[CH]OC + hydrogen atom, [H] | 393 |
| C-H | [CH2]OCCOC(=O)C=C + hydrogen atom, [H] | 403 |
| C-H | C=CC(=O)O[CH]COC + hydrogen atom, [H] | 411 |
| C-O | C=C[C]=O + COCC[O] | 416 |
| C-C | vinyl radical, [CH]=C + COCCO[C]=O | 437 |
| C-H | C=[C]C(=O)OCCOC + hydrogen atom, [H] | 470 |
| C-H | [CH]=CC(=O)OCCOC + hydrogen atom, [H] | 472 |

C1=CCC(c2ccco2)CC1

| bond | radicals formed | bond dissociation enthalpy (kJ/mol) |
| --- | --- | --- |
| C-H | C1=CC[C](c2ccco2)CC1 + hydrogen atom, [H] | 350 |
| C-H | [CH]1C=CCC(c2ccco2)C1 + hydrogen atom, [H] | 351 |
| C-H | [CH]1C=CCCC1c1ccco1 + hydrogen atom, [H] | 353 |
| C-H | [CH]1CC=CCC1c1ccco1 + hydrogen atom, [H] | 417 |
| C-H | [C]1=CCCC(c2ccco2)C1 + hydrogen atom, [H] | 458 |
| C-H | [C]1=CCC(c2ccco2)CC1 + hydrogen atom, [H] | 459 |
| C-C | [CH]1CC=CCC1 + [c]1ccco1 | 466 |
| C-H | [c]1ccc(C2CC=CCC2)o1 + hydrogen atom, [H] | 500 |
| C-H | [c]1coc(C2CC=CCC2)c1 + hydrogen atom, [H] | 501 |
| C-H | [c]1ccoc1C1CC=CCC1 + hydrogen atom, [H] | 501 |

C#CCBCF

| bond | radicals formed | bond dissociation enthalpy (kJ/mol) |
| --- | --- | --- |
| C-H | C#C[CH]BCF + hydrogen atom, [H] | 344 |
| C-H | C#CCB[CH]F + hydrogen atom, [H] | 359 |
| C-B | C#C[CH2] + [BH]CF | 393 |
| C-F | C#CCB[CH2] + fluorine atom, [F] | 424 |
| B-H | C#CC[B]CF + hydrogen atom, [H] | 441 |
| C-C | [C]#C + [CH2]BCF | 492 |
| C-H | [C]#CCBCF + hydrogen atom, [H] | 556 |